## Conformers, computed (gas phase, atoms numbered as in the SMILES, hydrogens last, ±0.4 kJ/mol)

### O=C(O)/C=C\C(=O)C[SiH3]

conformer: shape, relative energy (kJ/mol)
1: O1-C2-O3-H10 -179°; O1-C2-C4-C5 174°; C4-C5-C6-O7 7°; C5-C6-C8-Si9 -82°; hydrogen bond O3-H···O7 1.63 Å, 0.00
2: O1-C2-O3-H10 179°; O1-C2-C4-C5 -177°; C4-C5-C6-O7 -2°; C5-C6-C8-Si9 -80°; hydrogen bond O3-H···O7 1.62 Å, 0.03
3: O1-C2-O3-H10 180°; O1-C2-C4-C5 -179°; C4-C5-C6-O7 0°; C5-C6-C8-Si9 180°; hydrogen bond O3-H···O7 1.64 Å, 6.83

### O=C(O)/C=C\C(=O)Cc1ccc(Cl)cc1

1: O1-C2-O3-H16 179°; O1-C2-C4-C5 -177°; C4-C5-C6-O7 -4°; C5-C6-C8-C9 67°; C6-C8-C9-C10 64°; hydrogen bond O3-H···O7 1.64 Å, 0.00
2: O1-C2-O3-H16 -1°; O1-C2-C4-C5 0°; C4-C5-C6-O7 106°; C5-C6-C8-C9 -68°; C6-C8-C9-C10 -72°, 1.89
3: O1-C2-O3-H16 1°; O1-C2-C4-C5 -2°; C4-C5-C6-O7 -104°; C5-C6-C8-C9 -169°; C6-C8-C9-C10 -96°, 2.57
4: O1-C2-O3-H16 1°; O1-C2-C4-C5 -1°; C4-C5-C6-O7 -106°; C5-C6-C8-C9 10°; C6-C8-C9-C10 73°, 3.08

### O=C(O)/C=C/C(=O)Cc1ccc(F)cc1

1: O1-C2-O3-H16 0°; O1-C2-C4-C5 -2°; C4-C5-C6-O7 2°; C5-C6-C8-C9 -67°; C6-C8-C9-C10 113°, 0.00
2: O1-C2-O3-H16 0°; O1-C2-C4-C5 0°; C4-C5-C6-O7 -176°; C5-C6-C8-C9 -76°; C6-C8-C9-C10 -51°, 1.65
3: O1-C2-O3-H16 0°; O1-C2-C4-C5 178°; C4-C5-C6-O7 1°; C5-C6-C8-C9 -65°; C6-C8-C9-C10 -66°, 1.80
4: O1-C2-O3-H16 0°; O1-C2-C4-C5 180°; C4-C5-C6-O7 -178°; C5-C6-C8-C9 -77°; C6-C8-C9-C10 -53°, 1.85

### O=C(O)/C=C\C(=O)Cc1ccc(F)cc1

1: O1-C2-O3-H16 -179°; O1-C2-C4-C5 178°; C4-C5-C6-O7 3°; C5-C6-C8-C9 -67°; C6-C8-C9-C10 118°; hydrogen bond O3-H···O7 1.63 Å, 0.00
2: O1-C2-O3-H16 -178°; O1-C2-C4-C5 175°; C4-C5-C6-O7 5°; C5-C6-C8-C9 -66°; C6-C8-C9-C10 -66°; hydrogen bond O3-H···O7 1.64 Å, 0.05
3: O1-C2-O3-H16 -1°; O1-C2-C4-C5 2°; C4-C5-C6-O7 104°; C5-C6-C8-C9 -67°; C6-C8-C9-C10 -71°, 2.37
4: O1-C2-O3-H16 1°; O1-C2-C4-C5 -2°; C4-C5-C6-O7 -106°; C5-C6-C8-C9 18°; C6-C8-C9-C10 -102°, 3.73

### O=C(O)/C=C\C(=O)Cc1ccncc1

1: O1-C2-O3-H15 -179°; O1-C2-C4-C5 175°; C4-C5-C6-O7 6°; C5-C6-C8-C9 -69°; C6-C8-C9-C10 -59°; hydrogen bond O3-H···O7 1.64 Å, 0.00
2: O1-C2-O3-H15 1°; O1-C2-C4-C5 -3°; C4-C5-C6-O7 -104°; C5-C6-C8-C9 73°; C6-C8-C9-C10 69°, 0.29
3: O1-C2-O3-H15 1°; O1-C2-C4-C5 -4°; C4-C5-C6-O7 -101°; C5-C6-C8-C9 -172°; C6-C8-C9-C10 -103°, 0.35
4: O1-C2-O3-H15 -1°; O1-C2-C4-C5 1°; C4-C5-C6-O7 107°; C5-C6-C8-C9 -15°; C6-C8-C9-C10 -73°, 1.10
5: O1-C2-O3-H15 1°; O1-C2-C4-C5 -1°; C4-C5-C6-O7 -108°; C5-C6-C8-C9 17°; C6-C8-C9-C10 -103°, 1.17

### O=C(O)CC(=O)/C=C/Br

1: O1-C2-O3-H10 -1°; O1-C2-C4-C5 109°; C2-C4-C5-O6 114°; C4-C5-C7-C8 -2°, 0.00
2: O1-C2-O3-H10 -180°; O1-C2-C4-C5 180°; C2-C4-C5-O6 0°; C4-C5-C7-C8 180°; hydrogen bond O3-H···O6 1.73 Å, 0.72
3: O1-C2-O3-H10 180°; O1-C2-C4-C5 -180°; C2-C4-C5-O6 0°; C4-C5-C7-C8 0°; hydrogen bond O3-H···O6 1.72 Å, 1.67
4: O1-C2-O3-H10 1°; O1-C2-C4-C5 -77°; C2-C4-C5-O6 -124°; C4-C5-C7-C8 178°, 1.90
5: O1-C2-O3-H10 -4°; O1-C2-C4-C5 97°; C2-C4-C5-O6 1°; C4-C5-C7-C8 0°, 3.38